Calculated bond dissociation enthalpies (gas phase, 298.15 K, ±0.02 eV):

CP(C)C1C(=O)NC(=O)C1c1ccc(N)cc1:

bond: radicals formed | bond dissociation enthalpy (eV)
C-P: C[P]C + Nc1ccc(C2[CH]C(=O)NC2=O)cc1 | 2.988
C-P: methyl radical ([CH3]) + C[P]C1C(=O)NC(=O)C1c1ccc(N)cc1 | 3.237
C-H: CP(C)C1[C](c2ccc(N)cc2)C(=O)NC1=O + hydrogen atom ([H]) | 3.349
C-H: CP(C)[C]1C(=O)NC(=O)C1c1ccc(N)cc1 + hydrogen atom ([H]) | 3.780
N-H: CP(C)C1C(=O)NC(=O)C1c1ccc([NH])cc1 + hydrogen atom ([H]) | 3.962
C-C: CP(C)C1[CH]C(=O)NC1=O + Nc1cc[c]cc1 | 4.171
C-H: [CH2]P(C)C1C(=O)NC(=O)C1c1ccc(N)cc1 + hydrogen atom ([H]) | 4.262
C-N: CP(C)C1C(=O)NC(=O)C1c1cc[c]cc1 + amino radical ([NH2]) | 4.540
C-H: CP(C)C1C(=O)NC(=O)C1c1[c]cc(N)cc1 + hydrogen atom ([H]) | 4.841
C-H: CP(C)C1C(=O)NC(=O)C1c1c[c]c(N)cc1 + hydrogen atom ([H]) | 4.916
N-H: CP(C)C1C(=O)[N]C(=O)C1c1ccc(N)cc1 + hydrogen atom ([H]) | 5.039

C=CCCNC(=O)C(N)C1CC1:

C-C: allyl radical ([CH2]C=C) + [CH2]NC(=O)C(N)C1CC1 | 2.986
C-N: C=CCCNC(=O)[CH]C1CC1 + amino radical ([NH2]) | 3.510
C-C: C=CCCN[C]=O + N[CH]C1CC1 | 3.568
C-H: C=CCCNC(=O)[C](N)C1CC1 + hydrogen atom ([H]) | 3.613
C-C: C=CCCNC(=O)[CH]N + [CH]1CC1 | 3.617
C-H: C=C[CH]CNC(=O)C(N)C1CC1 + hydrogen atom ([H]) | 3.789
C-H: C=CC[CH]NC(=O)C(N)C1CC1 + hydrogen atom ([H]) | 4.127
C-N: [CH2]CC=C + [NH]C(=O)C(N)C1CC1 | 4.313
C-N: C=CCC[NH] + NC([C]=O)C1CC1 | 4.323
N-H: C=CCCNC(=O)C([NH])C1CC1 + hydrogen atom ([H]) | 4.383
C-C: vinyl radical ([CH]=C) + [CH2]CNC(=O)C(N)C1CC1 | 4.414
C-H: C=CCCNC(=O)C(N)[C]1CC1 + hydrogen atom ([H]) | 4.666
C-H: C=[C]CCNC(=O)C(N)C1CC1 + hydrogen atom ([H]) | 4.720
C-H: C=CCCNC(=O)C(N)C1[CH]C1 + hydrogen atom ([H]) | 4.745
N-H: C=CCC[N]C(=O)C(N)C1CC1 + hydrogen atom ([H]) | 4.797
C-H: [CH]=CCCNC(=O)C(N)C1CC1 + hydrogen atom ([H]) | 4.844

FC(F)(F)COc1cccc(Cl)c1:

C-O: [CH2]C(F)(F)F + [O]c1cccc(Cl)c1 | 2.871
C-C: F[C](F)F + [CH2]Oc1cccc(Cl)c1 | 4.108
C-Cl: FC(F)(F)COc1c[c]ccc1 + chlorine atom ([Cl]) | 4.191
C-H: FC(F)(F)[CH]Oc1cccc(Cl)c1 + hydrogen atom ([H]) | 4.234
C-O: [O]CC(F)(F)F + Clc1c[c]ccc1 | 4.401
C-H: FC(F)(F)COc1c[c]cc(Cl)c1 + hydrogen atom ([H]) | 4.906
C-H: FC(F)(F)COc1[c]ccc(Cl)c1 + hydrogen atom ([H]) | 4.922
C-H: FC(F)(F)COc1[c]c(Cl)ccc1 + hydrogen atom ([H]) | 4.966
C-H: FC(F)(F)COc1cc[c]c(Cl)c1 + hydrogen atom ([H]) | 5.013
C-F: fluorine atom ([F]) + F[C](F)COc1cccc(Cl)c1 | 5.512

C#CCOC(=N)Cc1ccco1:

C-O: C#C[CH2] + N=C([O])Cc1ccco1 | 2.935
C-C: C#CCO[C]=N + [CH2]c1ccco1 | 3.457
C-H: C#CCOC(=N)[CH]c1ccco1 + hydrogen atom ([H]) | 3.576
C-H: C#C[CH]OC(=N)Cc1ccco1 + hydrogen atom ([H]) | 3.794
C-O: C#CC[O] + N=[C]Cc1ccco1 | 4.355
N-H: C#CCOC(=[N])Cc1ccco1 + hydrogen atom ([H]) | 4.384
C-C: C#CCOC([CH2])=N + [c]1ccco1 | 4.608
C-H: C#CCOC(=N)Cc1cc[c]o1 + hydrogen atom ([H]) | 5.204
C-H: C#CCOC(=N)Cc1[c]cco1 + hydrogen atom ([H]) | 5.207
C-H: C#CCOC(=N)Cc1c[c]co1 + hydrogen atom ([H]) | 5.207
C-C: [C]#C + [CH2]OC(=N)Cc1ccco1 | 5.269
C-H: [C]#CCOC(=N)Cc1ccco1 + hydrogen atom ([H]) | 5.796

CC=C(CC)C1CC1:

C-C: [CH2]C(=CC)C1CC1 + methyl radical ([CH3]) | 3.250
C-H: C[CH]C(=CC)C1CC1 + hydrogen atom ([H]) | 3.697
C-H: [CH2]C=C(CC)C1CC1 + hydrogen atom ([H]) | 3.706
C-H: CC=C(CC)[C]1CC1 + hydrogen atom ([H]) | 4.087
C-C: CC=[C]C1CC1 + ethyl radical ([CH2]C) | 4.134
C-C: methyl radical ([CH3]) + [CH]=C(CC)C1CC1 | 4.348
C-H: [CH2]CC(=CC)C1CC1 + hydrogen atom ([H]) | 4.399
C-C: CC=[C]CC + [CH]1CC1 | 4.615
C-H: C[C]=C(CC)C1CC1 + hydrogen atom ([H]) | 4.678
C-H: CC=C(CC)C1[CH]C1 + hydrogen atom ([H]) | 4.708

CCc1cccc(CN)n1:

C-N: [CH2]c1cccc(CC)n1 + amino radical ([NH2]) | 3.255
C-H: CCc1cccc([CH]N)n1 + hydrogen atom ([H]) | 3.334
C-C: methyl radical ([CH3]) + [CH2]c1cccc(CN)n1 | 3.427
C-H: C[CH]c1cccc(CN)n1 + hydrogen atom ([H]) | 3.802
C-C: CCc1ccc[c]n1 + [CH2]N | 3.987
C-C: ethyl radical ([CH2]C) + NCc1ccc[c]n1 | 4.283
N-H: CCc1cccc(C[NH])n1 + hydrogen atom ([H]) | 4.331
C-H: [CH2]Cc1cccc(CN)n1 + hydrogen atom ([H]) | 4.417
C-H: CCc1c[c]cc(CN)n1 + hydrogen atom ([H]) | 4.841
C-H: CCc1[c]ccc(CN)n1 + hydrogen atom ([H]) | 4.904
C-H: CCc1cc[c]c(CN)n1 + hydrogen atom ([H]) | 4.906

[N-]=[N+]=NC(=O)C[N+](=O)[O-]:

C-N: [CH2]C(=O)N=[N+]=[N-] + O=[N+][O-] | 2.160
C-N: [N]=[N+]=[N-] + O=[C]C[N+](=O)[O-] | 3.364
C-C: [N-]=[N+]=N[C]=O + [CH2][N+](=O)[O-] | 3.624
C-H: [N-]=[N+]=NC(=O)[CH][N+](=O)[O-] + hydrogen atom ([H]) | 4.271